**Proton affinities (calculated, isolated molecules, 298.15 K, machine-learned potential, ±0.5 kcal/mol)**

COC1CC(=O)N(C)C1:

| ion formed | atom | proton affinity (kcal/mol) |
| --- | --- | --- |
| COC1CC(=[OH+])N(C)C1 | O | 218.8 |
| C[OH+]C1CC(=O)N(C)C1 | O | 191.2 |

N#CCNS(=O)(=O)CCN:

| ion formed | atom | proton affinity (kcal/mol) |
| --- | --- | --- |
| N#CCNS(=O)(=O)CC[NH3+] | N | 219.9 |
| [NH+]#CCNS(=O)(=O)CCN | N | 189.5 |

CC1CC(S)C(=O)O1:

| ion formed | atom | proton affinity (kcal/mol) |
| --- | --- | --- |
| CC1CC(S)C(=[OH+])O1 | O | 201.5 |
| CC1CC([SH2+])C(=O)O1 | S | 186.6 |
| CC1CC(S)C(=O)[OH+]1 | O | 182.5 |

C=CCNCC(N)=O:

| ion formed | atom | proton affinity (kcal/mol) |
| --- | --- | --- |
| C=CC[NH2+]CC(N)=O | N | 226.6 |
| C=CCNCC(N)=[OH+] | O | 219.0 |

Sc1cnc(S)cn1:

| ion formed | atom | proton affinity (kcal/mol) |
| --- | --- | --- |
| Sc1c[nH+]c(S)cn1 | N | 209.2 |
| Sc1cnc([SH2+])cn1 | S | 182.9 |

CN=C(C)c1ccc(N)cc1:

| ion formed | atom | proton affinity (kcal/mol) |
| --- | --- | --- |
| C[NH+]=C(C)c1ccc(N)cc1 | N | 242.4 |
| CN=C(C)c1ccc([NH3+])cc1 | N | 212.0 |